Geometry (computed, gas phase, Å, at the energy minimum)

C(C[C@@H]1CCSC[C@@H]2CC[C@H]2S1)C[C@H]1CCN[C@H]2CCCC[C@H]12, C20H35NS2:

Rotational constants (GHz): 0.354, 0.136, 0.115

58
C(C[C@@H]1CCSC[C@@H]2CC[C@H]2S1)C[C@H]1CCN[C@H]2CCCC[C@H]12
C 0.813 4.372 -1.923
C 0.298 -2.474 1.925
H 0.853 1.264 1.305
H -0.317 -2.042 -3.227
H 1.911 2.817 -2.951
H -2.947 2.945 2.316
C 1.055 -3.870 -1.575
H 2.042 -3.138 2.976
C 0.989 2.927 -2.374
H 1.762 -5.674 -0.643
H 0.729 -1.577 1.479
H 0.764 5.047 -2.777
C -0.450 3.673 0.036
H 1.476 -0.016 -0.609
H -0.690 -2.913 3.830
C 1.280 0.539 -1.529
C 0.436 -1.632 -2.548
H 1.866 2.325 -0.540
H 0.159 2.656 -3.034
H 1.118 -2.012 -0.542
H 0.363 3.967 0.713
H -1.722 4.748 1.396
H 0.385 -4.410 -2.250
S 2.463 -3.961 0.840
H -0.382 -1.175 3.645
H -0.519 0.335 0.734
H 2.005 -3.731 -2.101
H -2.759 -2.500 2.486
H 0.032 0.341 -3.274
C 0.162 -0.150 -2.307
C 1.020 2.002 -1.162
C -0.619 -2.094 3.114
H -2.546 4.130 -0.016
C -1.820 -2.071 2.145
H -1.156 -3.975 1.339
H -1.107 1.887 -0.906
C -1.797 3.881 0.739
H -1.999 -1.075 1.745
H 1.679 4.672 -1.326
H -0.783 -0.051 -1.773
C 1.364 -3.511 2.205
C 1.313 -4.728 -0.343
H -0.461 2.625 2.704
C -0.977 -2.913 1.161
H -1.357 1.123 2.783
N -0.378 4.578 -1.108
H 2.204 0.486 -2.114
C -0.186 1.347 0.973
S -1.206 -2.541 -0.595
H 1.401 -1.743 -3.052
H -2.796 1.963 0.875
C -2.253 2.649 1.530
C 0.481 -2.493 -1.283
H 0.901 -4.419 2.596
C -1.046 1.921 2.106
H 0.387 -4.960 0.180
H -1.201 4.433 -1.683
C -0.238 2.195 -0.310

C(C[C@@H]1CCSC[C@H]2CC[C@@H]2S1)C[C@@H]1CCN[C@@H]2CCCC[C@H]12, C20H35NS2:

Rotational constants (GHz): 0.463, 0.093, 0.089

58
C(C[C@@H]1CCSC[C@H]2CC[C@@H]2S1)C[C@@H]1CCN[C@@H]2CCCC[C@H]12
H 1.324 0.366 0.045
H 1.389 3.590 -1.736
C -2.650 -4.621 1.654
H -0.687 -2.978 1.416
C -0.274 2.387 0.983
H 0.238 -2.632 -2.212
H 2.996 3.059 -2.176
H -3.301 -5.378 2.096
H -5.706 -3.798 1.014
C 1.195 1.190 -0.667
S -1.329 -5.592 0.878
C 2.107 2.697 1.104
H -4.874 -0.963 0.978
C 2.378 3.373 -1.332
C -4.573 -1.898 0.512
C -0.170 -3.075 0.463
H 0.704 3.782 2.098
C -3.462 -3.734 0.730
C 0.475 -1.758 -1.600
H 1.232 1.440 -2.798
C 3.229 3.649 1.548
H -0.649 -0.121 -2.461
C 2.300 2.204 -0.331
H -4.777 -3.073 2.345
H -3.603 -4.208 -0.243
H 2.370 0.254 -2.191
H 2.121 1.808 1.758
H 4.717 3.638 -0.021
C -4.819 -3.221 1.265
H 3.942 3.106 2.169
H 3.430 5.255 -1.501
S -2.160 -1.671 -0.915
C -3.071 -2.239 0.523
H 0.591 -0.767 -3.497
H -0.225 -0.950 0.279
H -2.608 -1.846 1.431
H -2.250 -4.028 2.479
H -1.329 -4.140 -1.018
H 0.894 -3.119 0.704
C 1.345 0.626 -2.077
H 2.788 4.423 2.183
H -0.220 1.562 1.714
H -0.967 1.050 -0.545
H -4.969 -1.943 -0.502
C 2.960 4.654 -0.722
C 0.377 -0.493 -2.463
H 3.255 1.667 -0.356
H 4.479 5.204 0.725
C -0.606 -4.364 -0.234
N 0.801 3.350 1.188
C -0.420 -1.810 -0.361
H 1.510 -1.885 -1.264
H -0.379 2.590 -1.147
C 3.954 4.313 0.377
H 0.235 -4.874 -0.701
H -1.230 2.891 1.124
H 2.154 5.249 -0.291
C -0.185 1.801 -0.417

COC(=O)/C=C/C(F)F, C5H6F2O2:

Rotational constants (GHz): 5.098, 0.587, 0.583

15
COC(=O)/C=C/C(F)F
C 2.088 2.046 -1.172
H 2.943 1.868 -1.813
F -3.082 -2.174 0.509
F -1.830 -2.432 2.277
H -1.734 0.042 1.218
C -1.225 -0.787 0.743
H 0.391 -1.402 -0.474
H 1.373 2.706 -1.654
C -0.133 -0.589 0.009
C -1.797 -2.144 0.950
H 2.398 2.483 -0.227
H -1.244 -2.932 0.442
O 1.500 0.758 -0.950
C 0.410 0.779 -0.171
O -0.057 1.779 0.312

COC(=O)/C=C\C(F)F, C5H6F2O2:

Rotational constants (GHz): 4.251, 0.724, 0.699

15
COC(=O)/C=C\C(F)F
H 0.841 0.608 -1.789
H -1.422 0.400 -2.552
C -1.186 0.177 -1.519
C 0.545 0.023 0.284
O 1.864 0.246 0.361
H 2.283 -1.025 1.948
O -0.124 -0.343 1.219
C 0.074 0.294 -1.097
F -2.934 -1.327 -1.310
H 3.486 0.236 1.554
C 2.431 0.011 1.656
H 1.966 0.660 2.392
C -2.370 -0.241 -0.711
H -2.160 -0.478 0.325
F -3.295 0.757 -0.760

NS(=O)(=O)[C@@H]1Cc2ncc(C(=O)Oc3ccccc3)nc21, C13H11N3O4S:

Rotational constants (GHz): 0.623, 0.135, 0.120

32
NS(=O)(=O)[C@@H]1Cc2ncc(C(=O)Oc3ccccc3)nc21
N 0.053 0.986 -0.653
C -0.325 -3.561 4.379
H -0.441 -4.277 5.180
H 0.180 -5.047 2.913
C 0.025 -3.995 3.104
C 1.244 0.458 -0.293
C 1.411 2.172 -2.248
H -3.416 1.703 -2.089
N -2.737 1.075 -2.491
C 2.462 0.795 -0.898
O -0.960 0.770 -4.165
N 2.584 1.671 -1.919
O 0.056 -0.796 1.304
H 1.027 4.151 -3.173
H 0.452 -3.399 1.074
H -1.151 3.560 -2.088
H 0.817 2.768 -4.285
C 0.177 -3.081 2.069
O -2.518 2.711 -4.310
H 3.363 0.319 -0.539
H -0.525 -0.225 3.756
H -0.798 -1.867 5.611
O 2.296 -1.077 1.186
C -0.606 2.734 -2.539
C -0.375 -1.283 3.594
C 0.757 3.101 -3.252
C 1.283 -0.556 0.806
H -2.267 0.486 -1.815
C -0.024 -1.737 2.335
S -1.734 1.796 -3.551
C -0.526 -2.207 4.622
C 0.214 1.852 -1.626

NN[C@@]12CCC[C@@H](S(N)(=O)=O)[C@@H]1N[C@@H](OC(=O)c1cc[nH]c1)S2, C12H19N5O4S2:

Rotational constants (GHz): 0.458, 0.122, 0.110

42
NN[C@@]12CCC[C@@H](S(N)(=O)=O)[C@@H]1N[C@@H](OC(=O)c1cc[nH]c1)S2
C 0.557 1.453 2.698
H -0.127 -0.010 -2.411
C -1.076 -0.795 -0.661
H 3.022 -3.150 -4.116
H 1.805 -0.104 1.204
N -1.875 0.415 -0.684
H -1.008 5.700 3.185
O 0.992 0.534 3.350
C -0.422 4.350 4.705
N -0.662 4.791 3.424
H 0.617 -3.753 -2.688
H -0.452 3.960 1.468
H 1.898 0.536 -0.994
N 0.948 0.424 -0.670
O 0.434 1.413 1.350
C -0.350 3.818 2.529
H -2.413 -1.642 -2.050
H 4.000 -2.719 -2.816
C 0.028 -2.870 -2.441
O 1.634 -1.095 -4.274
C 0.942 -1.800 -1.854
H -0.411 -2.493 -3.367
C 0.054 3.070 4.625
H -0.611 4.982 5.552
O 3.121 -0.455 -2.383
N 3.057 -2.807 -3.167
H -0.631 -3.609 -0.530
H -2.679 -2.181 -0.405
C -1.072 -3.210 -1.445
H 0.340 2.432 5.443
S 2.235 -1.392 -3.013
C -1.905 -1.976 -1.141
N -2.955 0.326 0.244
H -3.662 0.981 -0.057
C 0.865 0.175 0.736
S -0.352 -1.137 1.010
H -1.268 1.196 -0.458
C 0.101 2.728 3.244
C 0.183 -0.508 -1.488
H -1.714 -3.987 -1.859
H -2.644 0.587 1.175
H 1.458 -2.180 -0.970